**Calculated bonds broken and formed (isolated molecules, 298.15 K, bond dissociation enthalpies in kJ/mol, machine-learned potential, ±3 kJ/mol)**

CS(=O)CC(=O)C=C(O)c1ccc(C#N)cc1 + CCl (chloromethane) -> CS(C)=O (dimethyl sulfoxide) + N#Cc1ccc(C(O)=CC(=O)CCl)cc1; broken S-C in CS(=O)CC(=O)C=C(O)c1ccc(C#N)cc1 202, C-Cl in CCl (chloromethane) 350; formed S-C in CS(C)=O (dimethyl sulfoxide) 227, C-Cl in N#Cc1ccc(C(O)=CC(=O)CCl)cc1 316; ΔH 552 - 543 = 9 kJ/mol

C[Si](C)(C)C(O)=CC(=O)CN + S (hydrogen sulfide) -> NS + CC(=O)C=C(O)[Si](C)(C)C; broken N-C in C[Si](C)(C)C(O)=CC(=O)CN 336, S-H in S (hydrogen sulfide) 380; formed N-S in NS 279, C-H in CC(=O)C=C(O)[Si](C)(C)C 401; ΔH 716 - 680 = 36 kJ/mol